One bond to hydrogen stretched or pressed: calculated positions (Å) and forces (kJ/mol/Å, ±0.9); atoms in the order of the SMILES, hydrogens last

molecule                bond     relaxed length (Å)  length (Å)  force on H, away from its neighbour (kJ/mol/Å)  energy above the relaxed shape (kJ/mol)
Nc1ccc(C=O)cc1          N1–H10   1.005               0.924       468.5                                           17.4
C#CCC/C(O)=C/N(C)C      C10–H22  1.090               1.308       -378.4                                          50.7
C=C/C=C(/C(=C)C)C(=O)O  C3–H14   1.083               0.953       639.2                                           36.5

**Nc1ccc(C=O)cc1**

16
positions, forces
N -1.842 1.869 1.027 58.2 1.7 -452.0
C -0.944 0.939 0.527 1.5 3.6 -7.7
C -0.982 0.579 -0.828 0.1 -0.2 -1.4
C -0.056 -0.305 -1.343 -0.6 -0.2 2.7
C 0.934 -0.851 -0.521 0.7 0.5 1.9
C 1.926 -1.792 -1.055 -0.1 2.0 3.0
O 1.973 -2.167 -2.206 0.4 -1.7 -3.3
C 0.973 -0.491 0.825 -0.4 -2.2 -3.9
C 0.046 0.394 1.350 -2.2 3.3 6.2
H -1.977 1.842 1.941 -63.8 -7.6 464.1
H -2.699 1.964 0.511 4.7 2.0 -5.7
H -1.745 1.004 -1.468 0.4 0.1 0.6
H -0.079 -0.590 -2.385 0.2 -0.5 -2.2
H 2.663 -2.157 -0.315 -0.3 -0.3 -0.2
H 1.738 -0.911 1.466 0.6 -0.2 0.8
H 0.084 0.672 2.396 0.5 -0.4 -3.1

**C#CCC/C(O)=C/N(C)C**

23
positions, forces
C 0.942 0.042 3.295 3.6 0.0 -4.4
C 1.733 -0.011 2.386 -4.0 -0.3 4.1
C 2.666 -0.053 1.263 -0.8 0.6 -2.6
C 2.109 0.649 0.013 0.4 0.5 2.1
C 0.897 -0.034 -0.512 4.4 -3.9 0.7
O 1.127 -1.310 -0.917 -1.9 0.1 -0.5
C -0.329 0.494 -0.571 -7.3 1.6 7.1
N -1.399 -0.323 -1.046 -23.1 -14.0 -3.6
C -2.085 0.296 -2.172 1.8 2.9 -5.1
C -2.341 -0.620 0.029 -215.8 -197.7 -116.2
H 0.255 0.081 4.102 -0.9 0.1 1.3
H 3.601 0.422 1.556 1.1 0.4 0.0
H 2.889 -1.091 1.018 0.1 -0.3 0.4
H 1.863 1.684 0.246 0.1 -0.5 -0.3
H 2.883 0.643 -0.755 0.0 0.4 -1.0
H 0.257 -1.626 -1.213 1.2 0.4 0.3
H -0.529 1.507 -0.233 0.7 0.3 -0.2
H -1.374 0.479 -2.975 0.5 1.1 1.2
H -2.863 -0.372 -2.538 0.0 -1.2 1.8
H -2.552 1.251 -1.894 -0.1 -0.3 0.0
H -2.827 0.288 0.411 -15.3 -12.4 -9.9
H -3.266 -1.431 -0.414 266.1 235.3 130.4
H -1.811 -1.100 0.848 -11.0 -12.7 -5.5

**C=C/C=C(/C(=C)C)C(=O)O**

20
positions, forces
C -2.145 -2.657 -0.540 -0.3 2.4 2.0
C -1.115 -1.854 -0.841 9.8 -0.7 -10.9
C -0.774 -0.710 -0.019 361.1 -88.8 -485.9
C 0.254 0.146 -0.214 9.2 -3.8 -12.6
C 0.512 1.290 0.670 -2.5 -1.7 -1.1
C 1.445 2.211 0.388 1.2 -0.9 -0.3
C -0.348 1.430 1.895 -0.7 -2.6 -2.1
C 1.150 -0.082 -1.390 -2.0 2.6 7.1
O 0.789 -0.145 -2.537 -1.7 0.1 -5.7
O 2.439 -0.250 -1.033 2.5 -0.3 1.6
H -2.760 -2.474 0.331 -0.9 -0.7 0.6
H -2.396 -3.505 -1.159 0.2 -0.7 -0.4
H -0.523 -2.046 -1.725 -1.1 -1.7 -0.4
H -1.336 -0.569 0.738 -375.0 97.1 508.4
H 1.594 3.055 1.045 -0.1 1.1 0.0
H 2.077 2.145 -0.485 -0.1 0.3 0.6
H -1.399 1.553 1.628 0.3 -0.5 0.0
H -0.040 2.299 2.470 -0.9 -0.2 0.0
H -0.271 0.549 2.532 0.0 -0.5 0.2
H 2.922 -0.404 -1.856 1.0 -0.6 -1.2